Enthalpies of homolysis (computed, gas phase, 298.15 K, some bonds left out, ±0.02 eV)

N#Cc1ccc(C=CP)cc1

| bond | radicals formed | enthalpy of homolysis (eV) |
| --- | --- | --- |
| P-H | N#Cc1ccc(C=C[PH])cc1 + hydrogen atom ([H]) | 3.213 |
| C-P | [CH]=Cc1ccc(C#N)cc1 + [PH2] | 3.546 |
| C-H | N#Cc1ccc([C]=CP)cc1 + hydrogen atom ([H]) | 4.390 |
| C-H | N#Cc1ccc(C=[C]P)cc1 + hydrogen atom ([H]) | 4.503 |
| C-H | N#Cc1c[c]c(C=CP)cc1 + hydrogen atom ([H]) | 4.885 |
| C-H | N#Cc1[c]cc(C=CP)cc1 + hydrogen atom ([H]) | 4.961 |
| C-C | N#Cc1cc[c]cc1 + [CH]=CP | 5.005 |
| C-C | [C]#N + PC=Cc1cc[c]cc1 | 5.788 |

CC(=O)CCC(C(=O)O)C(C)C

| bond | radicals formed | enthalpy of homolysis (eV) |
| --- | --- | --- |
| C-C | CC(=O)CC[CH]C(=O)O + isopropyl radical (C[CH]C) | 3.482 |
| C-C | [CH2]CC(C)=O + CC(C)[CH]C(=O)O | 3.588 |
| C-C | acetyl radical (C[C]=O) + [CH2]CC(C(=O)O)C(C)C | 3.677 |
| C-C | [CH2]C(C)=O + [CH2]C(C(=O)O)C(C)C | 3.687 |
| C-C | methyl radical ([CH3]) + CC(C)C(CC[C]=O)C(=O)O | 3.696 |
| C-C | C[CH]C(CCC(C)=O)C(=O)O + methyl radical ([CH3]) | 3.868 |
| C-H | CC(=O)CC[C](C(=O)O)C(C)C + hydrogen atom ([H]) | 3.988 |
| C-C | CC(=O)CC[CH]C(C)C + O=[C]O | 3.995 |
| C-H | CC(=O)[CH]CC(C(=O)O)C(C)C + hydrogen atom ([H]) | 4.004 |
| C-H | [CH2]C(=O)CCC(C(=O)O)C(C)C + hydrogen atom ([H]) | 4.188 |
| C-H | C[C](C)C(CCC(C)=O)C(=O)O + hydrogen atom ([H]) | 4.189 |
| C-H | CC(=O)C[CH]C(C(=O)O)C(C)C + hydrogen atom ([H]) | 4.295 |
| C-H | [CH2]C(C)C(CCC(C)=O)C(=O)O + hydrogen atom ([H]) | 4.416 |
| O-H | CC(=O)CCC(C([O])=O)C(C)C + hydrogen atom ([H]) | 4.704 |
| C-O | CC(=O)CCC([C]=O)C(C)C + hydroxyl radical ([OH]) | 4.718 |

CC(C)CNC(=O)OCS

| bond | radicals formed | enthalpy of homolysis (eV) |
| --- | --- | --- |
| C-S | [CH2]OC(=O)NCC(C)C + sulfanyl radical ([SH]) | 3.253 |
| C-C | isopropyl radical (C[CH]C) + [CH2]NC(=O)OCS | 3.601 |
| C-O | CC(C)CNC([O])=O + [CH2]S | 3.623 |
| S-H | CC(C)CNC(=O)OC[S] + hydrogen atom ([H]) | 3.812 |
| C-C | methyl radical ([CH3]) + C[CH]CNC(=O)OCS | 3.890 |
| C-H | CC(C)[CH]NC(=O)OCS + hydrogen atom ([H]) | 4.111 |
| C-H | CC(C)CNC(=O)O[CH]S + hydrogen atom ([H]) | 4.213 |
| C-H | C[C](C)CNC(=O)OCS + hydrogen atom ([H]) | 4.224 |
| C-N | [CH2]C(C)C + [NH]C(=O)OCS | 4.257 |
| C-O | CC(C)CN[C]=O + [O]CS | 4.311 |
| C-H | [CH2]C(C)CNC(=O)OCS + hydrogen atom ([H]) | 4.422 |
| C-N | CC(C)C[NH] + O=[C]OCS | 4.482 |
| N-H | CC(C)C[N]C(=O)OCS + hydrogen atom ([H]) | 4.707 |

NC(=O)COc1cccc(-c2ccccc2)c1

| bond | radicals formed | enthalpy of homolysis (eV) |
| --- | --- | --- |
| C-O | [CH2]C(N)=O + [O]c1cccc(-c2ccccc2)c1 | 2.780 |
| C-C | N[C]=O + [CH2]Oc1cccc(-c2ccccc2)c1 | 3.713 |
| C-H | NC(=O)[CH]Oc1cccc(-c2ccccc2)c1 + hydrogen atom ([H]) | 3.937 |
| C-O | NC(=O)C[O] + [c]1cccc(-c2ccccc2)c1 | 4.389 |
| C-N | amino radical ([NH2]) + O=[C]COc1cccc(-c2ccccc2)c1 | 4.402 |
| C-H | NC(=O)COc1cccc(-c2[c]cccc2)c1 + hydrogen atom ([H]) | 4.875 |
| C-H | NC(=O)COc1[c]c(-c2ccccc2)ccc1 + hydrogen atom ([H]) | 4.881 |
| C-H | NC(=O)COc1cccc(-c2c[c]ccc2)c1 + hydrogen atom ([H]) | 4.883 |
| C-H | NC(=O)COc1c[c]cc(-c2ccccc2)c1 + hydrogen atom ([H]) | 4.889 |
| C-H | NC(=O)COc1cccc(-c2cc[c]cc2)c1 + hydrogen atom ([H]) | 4.900 |
| C-H | NC(=O)COc1[c]ccc(-c2ccccc2)c1 + hydrogen atom ([H]) | 4.922 |
| C-H | NC(=O)COc1cc[c]c(-c2ccccc2)c1 + hydrogen atom ([H]) | 4.922 |
| N-H | [NH]C(=O)COc1cccc(-c2ccccc2)c1 + hydrogen atom ([H]) | 5.004 |
| C-C | NC(=O)COc1c[c]ccc1 + phenyl radical ([c]1ccccc1) | 5.129 |

FN1C=CCC1

| bond | radicals formed | enthalpy of homolysis (eV) |
| --- | --- | --- |
| F-N | fluorine atom ([F]) + C1=C[N]CC1 | 2.301 |
| C-H | FN1C=C[CH]C1 + hydrogen atom ([H]) | 3.613 |
| C-H | FN1C=[C]CC1 + hydrogen atom ([H]) | 5.025 |
| C-H | FN1[C]=CCC1 + hydrogen atom ([H]) | 5.065 |

CSCOC(=O)c1cccc(C(C)=O)c1

| bond | radicals formed | enthalpy of homolysis (eV) |
| --- | --- | --- |
| C-S | C[S] + [CH2]OC(=O)c1cccc(C(C)=O)c1 | 3.116 |
| C-S | methyl radical ([CH3]) + CC(=O)c1cccc(C(=O)OC[S])c1 | 3.192 |
| C-O | [CH2]SC + CC(=O)c1cccc(C([O])=O)c1 | 3.531 |
| C-C | CSCOC(=O)c1cccc([C]=O)c1 + methyl radical ([CH3]) | 3.702 |
| C-H | CS[CH]OC(=O)c1cccc(C(C)=O)c1 + hydrogen atom ([H]) | 4.090 |
| C-H | [CH2]SCOC(=O)c1cccc(C(C)=O)c1 + hydrogen atom ([H]) | 4.143 |
| C-H | [CH2]C(=O)c1cccc(C(=O)OCSC)c1 + hydrogen atom ([H]) | 4.192 |
| C-O | CSC[O] + CC(=O)c1cccc([C]=O)c1 | 4.243 |
| C-C | CSCOC(=O)c1c[c]ccc1 + acetyl radical (C[C]=O) | 4.245 |
| C-C | CSCO[C]=O + CC(=O)c1c[c]ccc1 | 4.662 |
| C-H | CSCOC(=O)c1[c]c(C(C)=O)ccc1 + hydrogen atom ([H]) | 4.887 |
| C-H | CSCOC(=O)c1cc[c]c(C(C)=O)c1 + hydrogen atom ([H]) | 4.891 |
| C-H | CSCOC(=O)c1c[c]cc(C(C)=O)c1 + hydrogen atom ([H]) | 4.905 |
| C-H | CSCOC(=O)c1[c]ccc(C(C)=O)c1 + hydrogen atom ([H]) | 4.924 |